Geometry (calculated, gas phase, Å, at the energy minimum):

FC(F)(F)c1ccc(/C=C\CBr)cc1, C10H8BrF3

22
FC(F)(F)c1ccc(/C=C\CBr)cc1
Br 2.7965 2.7657 1.7216
C 0.2060 0.4700 -0.7610
C 1.0204 2.9579 0.9048
C 0.7474 -0.1488 0.3713
H 1.4743 3.6814 -1.1054
H -1.2380 0.2821 -2.3373
H 0.6701 -1.8341 1.6944
C 0.7148 1.7494 -1.2794
F -0.4042 -4.0926 1.0695
H 1.5883 0.3006 0.8813
H 0.3980 2.2055 1.3743
F -2.1129 -3.8954 -0.2291
C -0.8086 -1.9693 0.1451
C -0.8284 -0.1736 -1.4460
C -1.3702 -3.2534 0.6771
C -1.3434 -1.3806 -0.9941
H -2.1478 -1.8646 -1.5270
C 1.0998 2.8190 -0.5688
H 0.6976 3.9505 1.1984
C 0.2409 -1.3585 0.8239
H 0.7521 1.8308 -2.3596
F -2.1527 -3.0421 1.7462

Rotational constants (GHz): 1.142, 0.188, 0.169

N#Cc1ccc(/C=C\CBr)cc1, C10H8BrN

20
N#Cc1ccc(/C=C\CBr)cc1
H -0.0222 1.5600 0.7482
C 2.0461 -0.2864 1.7364
H 3.0435 -0.4688 2.1152
H 0.9195 -1.8914 -1.6100
H -2.1142 1.8523 -0.5198
C -1.7813 0.1398 -1.7698
N -3.9695 0.4615 -3.1217
C 0.5773 -0.2161 -0.3109
H 2.6663 -0.7810 -0.1803
C 1.0221 0.0622 2.7500
C 0.2497 -1.0789 -1.3629
H 1.1620 -0.4952 3.6696
Br 1.1880 1.9424 3.2931
C -1.4556 1.0255 -0.7423
C -2.9921 0.3201 -2.5165
C 1.8335 -0.4354 0.4210
H -1.1733 -1.5907 -2.8869
C -0.9215 -0.9150 -2.0829
C -0.2840 0.8476 -0.0216
H 0.0057 -0.0526 2.3921

Rotational constants (GHz): 1.548, 0.278, 0.241

CC(=O)O/C=C\CCl, C5H7ClO2

15
CC(=O)O/C=C\CCl
C -0.3642 0.5691 1.6549
O -0.0862 0.0917 0.4050
H -0.8690 1.8432 -0.3992
H 1.1447 -0.5892 2.5974
H -0.2561 -1.4062 -2.9124
H -0.4823 1.1489 -2.7109
Cl 1.9215 -0.5984 -3.1725
H -0.1624 -0.0362 3.6742
O -0.8844 1.6289 1.8584
C -0.2083 0.4824 -1.9065
H -0.4279 -1.3696 2.5217
C 0.3916 -0.8295 -2.2587
H 0.6354 -1.4117 -1.3780
C 0.0740 -0.4191 2.6885
C -0.4265 0.8957 -0.6617

Rotational constants (GHz): 4.413, 0.653, 0.600

ClC/C=C\c1ccco1, C7H7ClO

16
ClC/C=C\c1ccco1
C -0.1316 1.6552 1.6461
C -0.2019 -0.6854 -0.3084
H -0.0201 2.0532 2.6488
O -0.1059 -1.9867 -0.7208
H 2.0106 -0.5167 -2.7277
C 0.6328 0.0950 -1.0568
H -1.9368 -1.1939 0.8350
H 0.7236 1.1650 -0.9949
H 0.8267 1.2962 1.2835
H 0.9943 -2.9863 -2.1535
C 1.2879 -0.7789 -1.9762
C 0.8042 -2.0202 -1.7247
C -1.1613 -0.4440 0.7462
C -1.1730 0.5977 1.5920
Cl -0.5611 3.0718 0.6137
H -1.9884 0.6781 2.2976

Rotational constants (GHz): 3.091, 0.779, 0.650